**Acidities, computed (isolated molecules, 298.15 K, machine-learned potential, ±2 kJ/mol)**

NCc1cnccc1S

ion formed: atom, deprotonation enthalpy (kJ/mol)
NCc1cnccc1[S-]: S, 1374

N#COB(O)C#Cc1cc2c(nc1C(=O)CCl)SCC2

N#COB([O-])C#Cc1cc2c(nc1C(=O)CCl)SCC2: O, 1366
N#COB(O)C#Cc1cc2c(nc1C(=O)[CH-]Cl)SCC2: C, 1375